Computed bonds broken and formed (isolated molecules, 298.15 K, bond dissociation enthalpies in kcal/mol, ±0.6 kcal/mol)

CN(C)CCc1cccc(Cl)c1 + ammonia, N → Nc1cccc(Cl)c1 + CCN(C)C; broken C-C in CN(C)CCc1cccc(Cl)c1 102.8, N-H in ammonia, N 107.2; formed C-N in Nc1cccc(Cl)c1 104.5, C-H in CCN(C)C 101.1; ΔH 210.0 - 205.6 = 4.4 kcal/mol

CS(=O)CC(CO)c1ccc(C(F)(F)F)cc1 + methane, C → Cc1ccc(C(F)(F)F)cc1 + CS(=O)CCCO; broken C-C in CS(=O)CC(CO)c1ccc(C(F)(F)F)cc1 99.2, C-H in methane, C 104.7; formed C-C in Cc1ccc(C(F)(F)F)cc1 103.9, C-H in CS(=O)CCCO 96.5; ΔH 203.9 - 200.4 = 3.5 kcal/mol